# Geometry and vibrations (computed, gas phase, Å, at the energy minimum)

## CN(C)/C=N/COC(F)(F)F, C5H9F3N2O

Harmonic vibrations (cm^-1): 2, 44, 72, 99, 146, 153, 196, 218, 231, 244, 366, 408, 432, 441, 515, 605, 624, 636, 709, 881, 919, 994, 1019, 1077, 1091, 1103, 1134, 1149, 1178, 1185, 1260, 1293, 1302, 1329, 1407, 1446, 1448, 1451, 1478, 1490, 1499, 1517, 1523, 1545, 1728, 3004, 3012, 3061, 3086, 3099, 3112, 3123, 3136, 3162
Zero-point energy: 96.3 kcal/mol
Entropy at 298.15 K (vibrations below 60 cm^-1 counted as 60): 455.2 J/(mol K)
Rotational constants (GHz): 2.631, 0.445, 0.412

20
C5H9F3N2O
C -1.038 2.579 -0.436
N -0.407 1.654 0.478
C -0.620 1.892 1.887
C -0.140 0.390 0.055
N 0.067 -0.575 0.865
C 0.451 -1.844 0.368
O 0.380 -1.919 -1.086
C 1.210 -2.793 -1.650
F 0.975 -2.823 -2.952
F 1.060 -4.035 -1.169
F 2.500 -2.474 -1.472
H -0.703 3.592 -0.220
H -0.756 2.333 -1.457
H -2.129 2.552 -0.359
H -1.642 1.643 2.188
H -0.436 2.944 2.099
H 0.064 1.275 2.460
H -0.093 0.285 -1.027
H -0.217 -2.609 0.759
H 1.474 -2.068 0.671

## CCOc1cccc2c1NCC[C@]1(N(C)C)CSCC[C@H]21, C17H26N2OS

Harmonic vibrations (cm^-1): 32, 46, 80, 91, 105, 119, 134, 159, 165, 202, 220, 231, 250, 254, 259, 262, 276, 296, 331, 349, 356, 375, 389, 408, 412, 451, 464, 482, 529, 542, 563, 574, 614, 627, 634, 679, 721, 734, 758, 791, 796, 801, 820, 839, 848, 863, 887, 925, 934, 953, 958, 969, 989, 1016, 1035, 1039, 1058, 1072, 1076, 1095, 1113, 1117, 1120, 1144, 1151, 1156, 1175, 1187, 1190, 1191, 1222, 1232, 1240, 1247, 1268, 1279, 1284, 1298, 1303, 1310, 1323, 1332, 1334, 1340, 1366, 1376, 1392, 1400, 1404, 1433, 1444, 1471, 1476, 1483, 1488, 1490, 1494, 1497, 1505, 1507, 1510, 1514, 1521, 1524, 1529, 1531, 1536, 1636, 1653, 2942, 2961, 2981, 3017, 3037, 3043, 3049, 3052, 3056, 3060, 3067, 3071, 3072, 3082, 3090, 3095, 3108, 3123, 3130, 3134, 3138, 3141, 3170, 3195, 3220, 3548
Zero-point energy: 259.1 kcal/mol
Entropy at 298.15 K (vibrations below 60 cm^-1 counted as 60): 594.4 J/(mol K)
Rotational constants (GHz): 0.540, 0.175, 0.169

47
C17H26N2OS
C -4.834 -2.585 -1.920
C -3.449 -2.347 -2.465
O -2.757 -1.540 -1.523
C -1.472 -1.185 -1.823
C -0.798 -1.574 -2.973
C 0.519 -1.158 -3.161
C 1.136 -0.344 -2.225
C 0.456 0.080 -1.080
C -0.849 -0.364 -0.868
N -1.546 0.030 0.296
C -1.080 -0.628 1.525
C 0.436 -0.586 1.668
C 1.100 0.774 1.372
N 2.521 0.777 1.798
C 2.741 0.869 3.232
C 3.273 -0.362 1.286
C 0.313 1.848 2.130
S 0.964 3.530 2.025
C 1.317 3.580 0.244
C 0.567 2.493 -0.507
C 1.105 1.095 -0.166
H -5.401 -3.214 -2.604
H -5.363 -1.642 -1.797
H -4.782 -3.082 -0.953
H -3.487 -1.833 -3.428
H -2.913 -3.290 -2.601
H -1.272 -2.204 -3.710
H 1.052 -1.467 -4.048
H 2.152 -0.007 -2.387
H -2.529 -0.165 0.171
H -1.555 -0.119 2.364
H -1.394 -1.679 1.558
H 0.677 -0.883 2.691
H 0.873 -1.340 1.013
H 3.816 0.834 3.408
H 2.376 1.816 3.618
H 2.290 0.042 3.802
H 3.067 -0.526 0.229
H 4.337 -0.157 1.396
H 3.054 -1.298 1.818
H -0.705 1.843 1.750
H 0.267 1.615 3.194
H 2.390 3.458 0.097
H 1.026 4.568 -0.107
H -0.505 2.551 -0.314
H 0.708 2.646 -1.579
H 2.159 1.128 -0.444

## CCOc1cccc2c1NCC[C@]1(N(C)C)CSCC[C@@H]21, C17H26N2OS

Harmonic vibrations (cm^-1): 30, 63, 78, 98, 103, 120, 127, 152, 166, 189, 206, 218, 231, 249, 256, 268, 275, 276, 316, 345, 360, 365, 376, 399, 437, 454, 473, 498, 514, 528, 558, 590, 595, 600, 644, 676, 711, 753, 764, 780, 794, 800, 820, 837, 840, 855, 882, 894, 918, 945, 957, 968, 1005, 1011, 1022, 1038, 1070, 1082, 1092, 1108, 1114, 1118, 1124, 1137, 1139, 1156, 1176, 1188, 1190, 1194, 1217, 1227, 1248, 1258, 1278, 1280, 1293, 1297, 1306, 1310, 1315, 1329, 1333, 1356, 1365, 1390, 1403, 1404, 1410, 1432, 1443, 1469, 1473, 1487, 1491, 1493, 1494, 1494, 1502, 1508, 1510, 1512, 1519, 1521, 1526, 1534, 1539, 1635, 1656, 2947, 2955, 3008, 3011, 3015, 3046, 3048, 3051, 3056, 3058, 3061, 3080, 3081, 3083, 3091, 3096, 3109, 3112, 3132, 3137, 3139, 3180, 3182, 3199, 3220, 3573
Zero-point energy: 259.1 kcal/mol
Entropy at 298.15 K (vibrations below 60 cm^-1 counted as 60): 597.8 J/(mol K)
Rotational constants (GHz): 0.525, 0.180, 0.171

47
C17H26N2OS
C -4.628 1.625 3.140
C -3.834 2.123 1.959
O -2.687 1.296 1.840
C -1.801 1.587 0.839
C -1.969 2.617 -0.074
C -0.990 2.827 -1.043
C 0.139 2.026 -1.082
C 0.321 0.985 -0.167
C -0.665 0.758 0.797
N -0.516 -0.235 1.781
C -0.449 -1.629 1.329
C 0.925 -2.052 0.842
C 1.398 -1.353 -0.438
N 0.388 -1.549 -1.499
C 0.065 -2.941 -1.776
C 0.661 -0.877 -2.757
C 2.759 -1.962 -0.846
S 4.139 -1.439 0.191
C 4.111 0.342 -0.191
C 2.792 0.791 -0.815
C 1.590 0.166 -0.098
H -4.931 0.591 2.987
H -5.522 2.232 3.272
H -4.033 1.682 4.050
H -3.523 3.161 2.104
H -4.422 2.068 1.039
H -2.843 3.249 -0.046
H -1.111 3.628 -1.758
H 0.897 2.229 -1.825
H -1.266 -0.137 2.448
H -1.192 -1.820 0.549
H -0.704 -2.243 2.194
H 1.664 -1.852 1.619
H 0.918 -3.133 0.693
H -0.314 -3.444 -0.892
H -0.723 -2.960 -2.528
H 0.912 -3.521 -2.171
H 0.808 0.185 -2.603
H -0.210 -0.994 -3.402
H 1.528 -1.282 -3.300
H 2.994 -1.737 -1.885
H 2.727 -3.047 -0.750
H 4.262 0.854 0.759
H 4.947 0.584 -0.845
H 2.791 0.559 -1.880
H 2.744 1.877 -0.730
H 1.855 0.167 0.966